Electron affinities of radicals, calculated (isolated molecules, 298.15 K, from a machine-learned potential, ±1.7 kJ/mol):

radical,anion,electron affinity (kJ/mol)
[C]#C[SiH2]OC,[C-]#C[SiH2]OC,336